Conformers of CC(C)c1ccccc1OCc1cc[nH]c1NO (computed, gas phase, atoms numbered as in the SMILES, hydrogens last, machine-learned potential, ±0.4 kJ/mol)

conformer: shape | energy above the lowest (kJ/mol)
1: C1-C2-C4-C5 -103°; C8-C9-O10-C11 0°; C9-O10-C11-C12 -179°; O10-C11-C12-C13 -141°; N15-C16-N17-O18 44° | 0.00
2: C1-C2-C4-C5 -112°; C8-C9-O10-C11 4°; C9-O10-C11-C12 -73°; O10-C11-C12-C13 146°; N15-C16-N17-O18 -40° | 0.95
3: C1-C2-C4-C5 116°; C8-C9-O10-C11 5°; C9-O10-C11-C12 177°; O10-C11-C12-C13 98°; N15-C16-N17-O18 24° | 4.17
4: C1-C2-C4-C5 119°; C8-C9-O10-C11 52°; C9-O10-C11-C12 76°; O10-C11-C12-C13 94°; N15-C16-N17-O18 5° | 5.80